Conformers, calculated (isolated molecules, atoms numbered as in the SMILES, hydrogens last, from a machine-learned potential, ±0.1 kcal/mol)

**N#Cc1ccc(OC[C@H]2C[C@H]([N+](=O)[O-])CCN2)c2scnc12**

| conformer | shape | ΔE (kcal/mol) |
| --- | --- | --- |
| 1 | C5-C6-O7-C8 -2°; C6-O7-C8-C9 -178°; O7-C8-C9-C10 57°; C10-C11-N12-O13 4°; C8 on C9 equatorial; N12 on C11 axial | 0.00 |
| 2 | C5-C6-O7-C8 2°; C6-O7-C8-C9 180°; O7-C8-C9-C10 179°; C10-C11-N12-O13 -91°; C8 on C9 axial; N12 on C11 equatorial | 0.01 |
| 3 | C5-C6-O7-C8 6°; C6-O7-C8-C9 77°; O7-C8-C9-C10 55°; C10-C11-N12-O13 4°; C8 on C9 equatorial; N12 on C11 axial | 0.56 |
| 4 | C5-C6-O7-C8 3°; C6-O7-C8-C9 177°; O7-C8-C9-C10 170°; C10-C11-N12-O13 9°; C8 on C9 equatorial; N12 on C11 axial | 1.35 |
| 5 | C5-C6-O7-C8 -74°; C6-O7-C8-C9 -171°; O7-C8-C9-C10 53°; C10-C11-N12-O13 116°; C8 on C9 axial; N12 on C11 equatorial | 3.05 |

**NC[C@H]1CC[C@H](C(F)(F)F)C1=O**

| conformer | shape | ΔE (kcal/mol) |
| --- | --- | --- |
| 1 | H13-N1-C2-C3 -81°; N1-C2-C3-C4 -65°; C5-C6-C7-F8 -64° | 0.00 |
| 2 | H13-N1-C2-C3 65°; N1-C2-C3-C4 169°; C5-C6-C7-F8 174° | 0.73 |
| 3 | H13-N1-C2-C3 92°; N1-C2-C3-C4 -55°; C5-C6-C7-F8 174° | 1.23 |
| 4 | H13-N1-C2-C3 59°; N1-C2-C3-C4 -63°; C5-C6-C7-F8 -64° | 1.48 |
| 5 | H13-N1-C2-C3 -174°; N1-C2-C3-C4 61°; C5-C6-C7-F8 -65° | 1.63 |

**C#C/C=C/S[C@H](C=C)[N+](=O)[O-]**

| conformer | shape | ΔE (kcal/mol) |
| --- | --- | --- |
| 1 | C3-C4-S5-C6 -141°; C4-S5-C6-C7 50°; S5-C6-C7-C8 119°; S5-C6-N9-O10 81° | 0.00 |
| 2 | C3-C4-S5-C6 -140°; C4-S5-C6-C7 48°; S5-C6-C7-C8 116°; S5-C6-N9-O10 -102° | 0.00 |
| 3 | C3-C4-S5-C6 -145°; C4-S5-C6-C7 -174°; S5-C6-C7-C8 119°; S5-C6-N9-O10 -98° | 0.09 |
| 4 | C3-C4-S5-C6 155°; C4-S5-C6-C7 53°; S5-C6-C7-C8 -116°; S5-C6-N9-O10 58° | 0.42 |
| 5 | C3-C4-S5-C6 141°; C4-S5-C6-C7 55°; S5-C6-C7-C8 112°; S5-C6-N9-O10 -96° | 0.85 |

18
C#C/C=C/S[C@H](C=C)[N+](=O)[O-] conformer 1, 0.00 kcal/mol
C -1.41 0.90 -4.17
C -1.17 1.18 -3.02
C -0.88 1.52 -1.67
C -0.98 0.64 -0.67
S -0.80 1.17 0.99
C 0.14 -0.20 1.72
C 1.34 -0.61 0.95
C 2.56 -0.54 1.47
N -0.79 -1.38 1.90
O -1.02 -2.07 0.92
O -1.26 -1.55 3.02
H -1.62 0.65 -5.18
H -0.58 2.55 -1.47
H -1.27 -0.39 -0.83
H 0.38 0.12 2.72
H 1.18 -0.96 -0.07
H 3.43 -0.82 0.90
H 2.72 -0.20 2.49

18
C#C/C=C/S[C@H](C=C)[N+](=O)[O-] conformer 2, 0.00 kcal/mol
C -4.15 -0.10 -1.67
C -3.21 0.42 -1.13
C -2.10 1.06 -0.52
C -1.25 0.41 0.29
S -0.01 1.29 1.16
C 1.41 0.17 1.01
C 1.66 -0.33 -0.36
C 2.77 -0.03 -1.03
N 1.23 -0.98 1.97
O 1.87 -0.95 3.01
O 0.45 -1.86 1.64
H -4.98 -0.57 -2.14
H -1.96 2.12 -0.71
H -1.36 -0.65 0.50
H 2.25 0.73 1.41
H 0.89 -0.95 -0.80
H 3.55 0.59 -0.59
H 2.93 -0.38 -2.04

18
C#C/C=C/S[C@H](C=C)[N+](=O)[O-] conformer 3, 0.09 kcal/mol
C -4.03 1.21 -2.41
C -2.91 1.34 -2.00
C -1.58 1.51 -1.53
C -1.11 0.84 -0.46
S 0.48 1.18 0.19
C 0.95 -0.49 0.70
C 2.24 -0.44 1.45
C 2.33 -0.85 2.71
N 1.08 -1.35 -0.54
O 0.12 -2.04 -0.81
O 2.11 -1.27 -1.19
H -5.02 1.08 -2.77
H -0.94 2.20 -2.06
H -1.72 0.13 0.07
H 0.15 -0.95 1.27
H 3.10 -0.05 0.91
H 3.27 -0.80 3.24
H 1.48 -1.25 3.24

18
C#C/C=C/S[C@H](C=C)[N+](=O)[O-] conformer 4, 0.42 kcal/mol
C -1.27 -4.14 -0.28
C -0.45 -3.32 0.07
C 0.54 -2.38 0.48
C 0.28 -1.07 0.56
S 1.46 0.05 1.19
C 0.96 1.60 0.41
C -0.48 1.94 0.61
C -1.41 2.05 -0.33
N 1.33 1.62 -1.05
O 0.89 0.74 -1.76
O 2.04 2.54 -1.42
H -1.99 -4.85 -0.59
H 1.52 -2.76 0.73
H -0.69 -0.66 0.29
H 1.61 2.35 0.87
H -0.73 2.11 1.65
H -2.42 2.32 -0.07
H -1.19 1.87 -1.38

**C#C/C=C\S[C@H](C=C)[N+](=O)[O-]**

| conformer | shape | ΔE (kcal/mol) |
| --- | --- | --- |
| 1 | C3-C4-S5-C6 179°; C4-S5-C6-C7 -174°; S5-C6-C7-C8 119°; S5-C6-N9-O10 -99° | 0.00 |
| 2 | C3-C4-S5-C6 -172°; C4-S5-C6-C7 49°; S5-C6-C7-C8 -121°; S5-C6-N9-O10 56° | 0.26 |
| 3 | C3-C4-S5-C6 -167°; C4-S5-C6-C7 55°; S5-C6-C7-C8 118°; S5-C6-N9-O10 85° | 0.39 |
| 4 | C3-C4-S5-C6 -178°; C4-S5-C6-C7 57°; S5-C6-C7-C8 19°; S5-C6-N9-O10 89° | 0.52 |
| 5 | C3-C4-S5-C6 177°; C4-S5-C6-C7 -165°; S5-C6-C7-C8 -111°; S5-C6-N9-O10 -127° | 1.35 |

18
C#C/C=C\S[C@H](C=C)[N+](=O)[O-] conformer 1, 0.00 kcal/mol
C 0.58 2.82 3.23
C -0.33 2.20 2.72
C -1.37 1.47 2.10
C -1.16 0.65 1.06
S 0.43 0.42 0.37
C 0.04 -0.78 -0.92
C 1.31 -1.24 -1.57
C 1.68 -2.52 -1.54
N -0.86 -0.12 -1.95
O -2.06 -0.36 -1.85
O -0.35 0.60 -2.78
H 1.37 3.36 3.69
H -2.37 1.58 2.48
H -1.97 0.11 0.59
H -0.54 -1.60 -0.52
H 1.90 -0.48 -2.05
H 2.61 -2.83 -2.00
H 1.08 -3.27 -1.06

18
C#C/C=C\S[C@H](C=C)[N+](=O)[O-] conformer 2, 0.26 kcal/mol
C 4.19 -1.26 0.38
C 3.16 -1.29 -0.25
C 1.94 -1.31 -0.97
C 0.87 -0.57 -0.62
S 0.91 0.51 0.75
C -0.81 1.02 0.86
C -1.79 -0.10 0.81
C -2.77 -0.26 -0.08
N -1.15 2.07 -0.17
O -0.95 1.81 -1.35
O -1.64 3.11 0.25
H 5.10 -1.23 0.93
H 1.87 -1.95 -1.84
H -0.04 -0.59 -1.20
H -0.88 1.55 1.81
H -1.65 -0.82 1.60
H -2.93 0.43 -0.89
H -3.43 -1.11 -0.01

18
C#C/C=C\S[C@H](C=C)[N+](=O)[O-] conformer 3, 0.39 kcal/mol
C 0.89 1.98 3.72
C 0.70 2.14 2.54
C 0.46 2.32 1.15
C -0.04 1.36 0.36
S -0.50 -0.20 1.00
C -0.69 -1.17 -0.52
C 0.50 -1.18 -1.41
C 1.14 -2.30 -1.70
N -1.92 -0.68 -1.26
O -1.77 0.28 -2.01
O -2.96 -1.27 -1.05
H 1.06 1.84 4.76
H 0.67 3.29 0.72
H -0.25 1.54 -0.68
H -0.95 -2.16 -0.18
H 0.84 -0.22 -1.79
H 0.81 -3.26 -1.32
H 2.02 -2.30 -2.33

18
C#C/C=C\S[C@H](C=C)[N+](=O)[O-] conformer 4, 0.52 kcal/mol
C -0.93 2.48 3.21
C -1.22 2.11 2.10
C -1.55 1.65 0.80
C -0.92 0.62 0.21
S 0.35 -0.26 1.03
C 0.82 -1.44 -0.25
C 1.26 -0.89 -1.57
C 1.65 0.36 -1.78
N -0.31 -2.42 -0.46
O -1.16 -2.12 -1.29
O -0.30 -3.43 0.22
H -0.68 2.80 4.19
H -2.34 2.15 0.26
H -1.19 0.28 -0.78
H 1.60 -2.04 0.22
H 1.28 -1.61 -2.38
H 1.63 1.10 -0.99
H 2.01 0.67 -2.75

**CCOc1cccc(S(C)(=O)=O)c1**

| conformer | shape | ΔE (kcal/mol) |
| --- | --- | --- |
| 1 | C1-C2-O3-C4 -178°; C2-O3-C4-C5 178°; C7-C8-S9-C10 86° | 0.00 |
| 2 | C1-C2-O3-C4 -179°; C2-O3-C4-C5 0°; C7-C8-S9-C10 90° | 0.68 |
| 3 | C1-C2-O3-C4 -78°; C2-O3-C4-C5 177°; C7-C8-S9-C10 89° | 0.97 |
| 4 | C1-C2-O3-C4 -80°; C2-O3-C4-C5 -180°; C7-C8-S9-C10 -88° | 1.14 |

**Cc1ccc([C@H](C=O)CP(C)C)cc1**

| conformer | shape | ΔE (kcal/mol) |
| --- | --- | --- |
| 1 | C4-C5-C6-C7 -126°; C5-C6-C7-O8 -123°; C5-C6-C9-P10 -63°; C6-C9-P10-C11 89° | 0.00 |
| 2 | C4-C5-C6-C7 -122°; C5-C6-C7-O8 -120°; C5-C6-C9-P10 -66°; C6-C9-P10-C11 -177° | 1.36 |
| 3 | C4-C5-C6-C7 38°; C5-C6-C7-O8 -140°; C5-C6-C9-P10 53°; C6-C9-P10-C11 165° | 1.41 |
| 4 | C4-C5-C6-C7 58°; C5-C6-C7-O8 -109°; C5-C6-C9-P10 -161°; C6-C9-P10-C11 82° | 1.68 |
| 5 | C4-C5-C6-C7 -122°; C5-C6-C7-O8 -111°; C5-C6-C9-P10 -153°; C6-C9-P10-C11 179° | 1.68 |